Acidities (calculated, isolated molecules, 298.15 K, ±0.5 kcal/mol):

**COC(=O)c1coc(C(C)=O)n1**

ion formed: atom | deprotonation enthalpy (kcal/mol)
- [CH2-]C(=O)c1nc(C(=O)OC)co1: C | 354.0

**COC(=O)c1coc(C(N)=O)n1**

- COC(=O)c1coc(C([NH-])=O)n1: N | 350.9

**COC(=O)c1coc(CN)n1**

- COC(=O)c1coc(C[NH-])n1: N | 384.5